Reaction thermochemistry (calculated, gas phase, 298.15 K, from a machine-learned potential, ±0.7 kcal/mol)

reaction	type	heat of reaction (kcal/mol)	ΔG (kcal/mol)
CCc1nccc(N)c1[N+](=O)[O-] + O → CCc1cc(N)ccn1 + O[N+](=O)[O-]	reverse of the nitration of the aromatic ring with nitric acid	28.4	26.3
CC(=O)Oc1ccnc(C(C)Cl)c1 + Cl → CCc1cc(OC(C)=O)ccn1 + ClCl	reverse of the chlorination of a saturated carbon	30.0	29.1